## Conformers, calculated (isolated molecules, atoms numbered as in the SMILES, hydrogens last, ±0.004 eV)

### CC(C)(C)[C@@H]1CCCCC[C@H]1C(=O)Nc1ccsn1

{"conformer": "1", "shape": "C1-C2-C5-C6 53°; C10-C11-C12-O13 92°; C11-C12-N14-C15 174°; C12-N14-C15-C16 3°", "relative_energy_ev": 0.000}
{"conformer": "2", "shape": "C1-C2-C5-C6 -166°; C10-C11-C12-O13 113°; C11-C12-N14-C15 175°; C12-N14-C15-C16 4°", "relative_energy_ev": 0.046}
{"conformer": "3", "shape": "C1-C2-C5-C6 -69°; C10-C11-C12-O13 83°; C11-C12-N14-C15 176°; C12-N14-C15-C16 -2°", "relative_energy_ev": 0.087}
{"conformer": "4", "shape": "C1-C2-C5-C6 -68°; C10-C11-C12-O13 84°; C11-C12-N14-C15 175°; C12-N14-C15-C16 1°", "relative_energy_ev": 0.128}
{"conformer": "5", "shape": "C1-C2-C5-C6 53°; C10-C11-C12-O13 95°; C11-C12-N14-C15 -6°; C12-N14-C15-C16 -178°", "relative_energy_ev": 0.146}

### CC(C)(C)C1CCCCCCC1

{"conformer": "1", "shape": "C1-C2-C5-C6 -51°", "relative_energy_ev": 0.000}
{"conformer": "2", "shape": "C1-C2-C5-C6 -66°", "relative_energy_ev": 0.047}
{"conformer": "3", "shape": "C1-C2-C5-C6 -167°", "relative_energy_ev": 0.104}
{"conformer": "4", "shape": "C1-C2-C5-C6 -62°", "relative_energy_ev": 0.117}
{"conformer": "5", "shape": "C1-C2-C5-C6 71°", "relative_energy_ev": 0.244}

### CC(C)(C)[C@@H]1CCCCCO1

{"conformer": "1", "shape": "C1-C2-C5-C6 -64°", "relative_energy_ev": 0.000}
{"conformer": "2", "shape": "C1-C2-C5-C6 57°", "relative_energy_ev": 0.036}
{"conformer": "3", "shape": "C1-C2-C5-C6 -64°", "relative_energy_ev": 0.092}